## Bond dissociation enthalpies of C=C(C)C=CP(C)C (computed, gas phase, 298.15 K, from a machine-learned potential, ±1.9 kJ/mol)

{"bond": "C-C", "radicals_formed": "C=[C]C=CP(C)C + [CH3] (methyl radical)", "bond_dissociation_enthalpy_kj_per_mol": 383.6}
{"bond": "C-C", "radicals_formed": "C=[C]C + [CH]=CP(C)C", "bond_dissociation_enthalpy_kj_per_mol": 471.0}
{"bond": "C-P", "radicals_formed": "[CH]=CC(=C)C + C[P]C", "bond_dissociation_enthalpy_kj_per_mol": 355.9}
{"bond": "C-P", "radicals_formed": "C=C(C)C=C[P]C + [CH3] (methyl radical)", "bond_dissociation_enthalpy_kj_per_mol": 285.8}
{"bond": "C-H", "radicals_formed": "[CH]=C(C)C=CP(C)C + [H] (hydrogen atom)", "bond_dissociation_enthalpy_kj_per_mol": 471.8}
{"bond": "C-H", "radicals_formed": "[CH2]C(=C)C=CP(C)C + [H] (hydrogen atom)", "bond_dissociation_enthalpy_kj_per_mol": 380.1}
{"bond": "C-H", "radicals_formed": "C=C(C)[C]=CP(C)C + [H] (hydrogen atom)", "bond_dissociation_enthalpy_kj_per_mol": 424.0}
{"bond": "C-H", "radicals_formed": "C=C(C)C=[C]P(C)C + [H] (hydrogen atom)", "bond_dissociation_enthalpy_kj_per_mol": 426.3}
{"bond": "C-H", "radicals_formed": "[CH2]P(C)C=CC(=C)C + [H] (hydrogen atom)", "bond_dissociation_enthalpy_kj_per_mol": 408.7}